## Proton affinities (computed, gas phase, 298.15 K, ±2 kJ/mol)

### O=C1CC(C(F)(F)F)CN1

ion formed: atom, proton affinity (kJ/mol)
- [OH+]=C1CC(C(F)(F)F)CN1: O, 864

### O=C1CC(C(F)(F)F)CN1C1CC1

- [OH+]=C1CC(C(F)(F)F)CN1C1CC1: O, 897

### O=C1CC(C(F)(F)F)CN1CO

- OCN1CC(C(F)(F)F)CC1=[OH+]: O, 866